**Electron affinities of radicals (computed, isolated molecules, 298.15 K, ±2 kJ/mol)**

| radical | anion | electron affinity (kJ/mol) |
| --- | --- | --- |
| [CH2]C(=O)Nc1cc(C(C)(C)C)[nH]n1 | [CH2-]C(=O)Nc1cc(C(C)(C)C)[nH]n1 | 165.6 |
| [NH]c1ccc2nc(Cl)[nH]c2c1 | [NH-]c1ccc2nc(Cl)[nH]c2c1 | 172.0 |
| [O-][O+]=C[CH]Cl | [O-][O+]=C[CH-]Cl | 209.2 |
| CC(=O)[N]c1cc(C(C)(C)C)[nH]n1 | CC(=O)[N-]c1cc(C(C)(C)C)[nH]n1 | 240.0 |
| CC(=O)NC1=N[N]C(C(C)(C)C)=C1 | CC(=O)Nc1cc(C(C)(C)C)[n-]n1 | 268.3 |
| Nc1ccc2c(c1)[N]C(Cl)=N2 | Nc1ccc2nc(Cl)[n-]c2c1 | 284.5 |